## Computed isomers (gas phase, 298.15 K)

### C4H3BrN2O (±0.4 kcal/mol)

isomer: relative enthalpy (kcal/mol)
Oc1ncc(Br)cn1: 0.0
Oc1cnc(Br)nc1: 11.0

### C14H23N3O4 (±0.9 kcal/mol)

O=C[C@]12CCC[C@H](C(=O)N[C@@H]3CCCCN3)[C@@]1(O)NCO2: 0.0
OC[C@H]([C@H]1CCOCN1)[C@H](O)c1n[nH]c2c1CCOCC2: 35.4
N[C@@]1([N+](=O)[O-])CC[C@H](/C=N/[C@]23CCO[C@H]2CCOC3)CC1: 78.3

### C6H11NOS (±0.4 kcal/mol)

CS[C@H]1CCNC(=O)C1: 0.0
CN1CC[C@H](S)CC1=O: 1.9
C[C@H]1CCN(S)C(=O)C1: 9.7
CC[C@H]1CC(=O)N(S)C1: 10.6

### C7H8N2O2 (±0.2 kcal/mol)

C=CCCC(=O)O/N=C\C#N: 0.0
C=CCCC(=O)O/N=C/C#N: 0.6

### C12H14F3N (±0.7 kcal/mol)

FC(F)(F)[C@H]1CCC[C@@H](c2ccccc2)N1: 0.0
CC(C)C(=N)Cc1ccc(C(F)(F)F)cc1: 7.0
C=CCC[C@H](N)c1ccc(C(F)(F)F)cc1: 17.3
C=CC[C@H](CN)c1ccc(C(F)(F)F)cc1: 18.8
C/C=C/N(C)Cc1ccc(C(F)(F)F)cc1: 23.8

### C18H26N2O2S (±1 kcal/mol)

O=C(N[C@]12CCCCC[C@@H]1SCNC2)c1ccccc1CCO: 0.0
c1cc2c(cn1)[C@H](CC[C@H]1C[C@@H]3CCNC[C@H]3OCS1)CCO2: 25.5
O=C[C@H](NC1CCSCC1)c1[nH]ccc1/C=C/[C@H]1CCCCO1: 39.7
C[C@H]1C[C@H](CNC2(S(=O)(=O)c3ccccc3)CC2)[C@H]2CCN[C@H]21: 41.7

### C14H22N4S (±0.8 kcal/mol)

CSc1cc([C@H](C)[C@@H]2C[C@H]3CCNC[C@H]3N2)ncn1: 0.0
S[C@H]1CCNC[C@H](CCc2cnc3c(n2)CCN3)C1: 4.3
c1cc(/N=N/[C@H]2CCCC[C@H]3CNCC[C@@H]3C2)ns1: 35.1
c1cc(CN[C@H]2CCC[C@@H]3CSCC[C@H]3C2)nnn1: 42.2

### C3H9BN2O3 (±0.19 kcal/mol)

NC/C(CB(O)O)=N/O: 0.0
NC/C(CB(O)O)=N\O: 2.5